Conformers, computed (gas phase, atoms numbered as in the SMILES, hydrogens last, ±0.1 kcal/mol)

**C#C[C@H](CN)CS**

conformer: shape | ΔE (kcal/mol)
- 1: C2-C3-C4-N5 -68°; C3-C4-N5-H12 65°; C2-C3-C6-S7 -179°; C3-C6-S7-H16 -78° | 0.00
- 2: C2-C3-C4-N5 58°; C3-C4-N5-H12 -57°; C2-C3-C6-S7 -66°; C3-C6-S7-H16 60° | 0.37
- 3: C2-C3-C4-N5 -61°; C3-C4-N5-H12 70°; C2-C3-C6-S7 -172°; C3-C6-S7-H16 70° | 0.44
- 4: C2-C3-C4-N5 -61°; C3-C4-N5-H12 67°; C2-C3-C6-S7 -65°; C3-C6-S7-H16 62° | 0.56
- 5: C2-C3-C4-N5 174°; C3-C4-N5-H12 167°; C2-C3-C6-S7 -67°; C3-C6-S7-H16 60° | 0.59

**CC(=O)[C@H]1CCC[C@H]1C#N**

- 1: C1-C2-C4-C5 -168° | 0.00
- 2: C1-C2-C4-C5 45° | 0.30
- 3: C1-C2-C4-C5 -68° | 1.58

**C/N=C(/CCO)c1ccc(Cl)cc1**

- 1: N2-C3-C4-C5 -7°; C3-C4-C5-O6 62°; C4-C5-O6-H21 -63°; N2-C3-C7-C8 116°; hydrogen bond O6-H···N2 2.08 Å | 0.00
- 2: N2-C3-C4-C5 -5°; C3-C4-C5-O6 63°; C4-C5-O6-H21 -64°; N2-C3-C7-C8 -121°; hydrogen bond O6-H···N2 2.10 Å | 0.05
- 3: N2-C3-C4-C5 -63°; C3-C4-C5-O6 -67°; C4-C5-O6-H21 171°; N2-C3-C7-C8 -56° | 3.03

**C/N=C(\CCO)c1ccc(Cl)cc1**

- 1: N2-C3-C4-C5 101°; C3-C4-C5-O6 -60°; C4-C5-O6-H21 68°; N2-C3-C7-C8 -8° | 0.00
- 2: N2-C3-C4-C5 95°; C3-C4-C5-O6 178°; C4-C5-O6-H21 -178°; N2-C3-C7-C8 -178° | 0.62
- 3: N2-C3-C4-C5 94°; C3-C4-C5-O6 175°; C4-C5-O6-H21 65°; N2-C3-C7-C8 3° | 0.90
- 4: N2-C3-C4-C5 93°; C3-C4-C5-O6 -176°; C4-C5-O6-H21 -67°; N2-C3-C7-C8 5° | 1.09

**CCO[C@@]1(CCO)CC[C@@H](C#Cc2ccncn2)CC1**

- 1: C1-C2-O3-C4 -176°; C2-O3-C4-C5 63°; O3-C4-C5-C6 49°; C4-C5-C6-O7 -177°; C5-C6-O7-H30 179°; O3 on C4 axial; C5 on C4 equatorial; C11 on C10 equatorial | 0.00
- 2: C1-C2-O3-C4 173°; C2-O3-C4-C5 -71°; O3-C4-C5-C6 -58°; C4-C5-C6-O7 -86°; C5-C6-O7-H30 177°; O3 on C4 equatorial; C5 on C4 axial; C11 on C10 axial | 1.49
- 3: C1-C2-O3-C4 -177°; C2-O3-C4-C5 67°; O3-C4-C5-C6 171°; C4-C5-C6-O7 175°; C5-C6-O7-H30 61°; O3 on C4 axial; C5 on C4 equatorial; C11 on C10 equatorial | 1.64
- 4: C1-C2-O3-C4 171°; C2-O3-C4-C5 57°; O3-C4-C5-C6 56°; C4-C5-C6-O7 87°; C5-C6-O7-H30 -175°; O3 on C4 equatorial; C5 on C4 axial; C11 on C10 axial | 1.74
- 5: C1-C2-O3-C4 -173°; C2-O3-C4-C5 -61°; O3-C4-C5-C6 92°; C4-C5-C6-O7 78°; C5-C6-O7-H30 66°; O3 on C4 axial; C5 on C4 equatorial; C11 on C10 equatorial | 3.14

**CN(C)/C=C/N(C)C**

- 1: C1-N2-C4-C5 -9°; C4-C5-N6-C7 -9° | 0.00
- 2: C1-N2-C4-C5 134°; C4-C5-N6-C7 -3° | 0.16